Computed geometry and vibrations (isolated molecules, Å, at the energy minimum)

Brc1cc(-c2ccccc2)[nH]n1, C9H7BrN2

Harmonic vibrations (cm^-1): 44, 76, 90, 194, 226, 278, 332, 408, 420, 451, 509, 537, 626, 672, 693, 698, 706, 773, 808, 858, 932, 967, 979, 989, 1008, 1017, 1050, 1075, 1101, 1162, 1175, 1194, 1202, 1292, 1324, 1356, 1392, 1427, 1459, 1499, 1524, 1604, 1631, 1662, 3175, 3185, 3194, 3202, 3212, 3281, 3675
Zero-point energy: 372.9 kJ/mol
Entropy at 298.15 K (vibrations below 60 cm^-1 counted as 60): 419.5 J/(mol K)
Rotational constants (GHz): 2.840, 0.256, 0.238

19
Brc1cc(-c2ccccc2)[nH]n1
H -2.701 -2.500 -1.851
N 2.184 2.546 0.674
H -1.110 -3.382 -0.173
C 0.803 0.760 0.513
C -1.993 -1.838 -1.374
H 1.195 0.014 2.558
C 1.375 0.722 1.771
C -1.065 0.367 -1.084
C -1.971 -0.486 -1.701
H -2.669 -0.093 -2.426
Br 3.276 2.408 3.224
H 1.166 2.157 -1.038
H -1.082 1.424 -1.316
C -0.187 -1.484 0.182
N 1.310 1.863 -0.090
C -0.161 -0.125 -0.140
C 2.209 1.852 1.800
H 0.521 -1.873 0.901
C -1.100 -2.333 -0.428

Brc1cc(-c2ccco2)n[nH]1, C7H5BrN2O

Harmonic vibrations (cm^-1): 43, 91, 92, 200, 245, 279, 360, 455, 495, 497, 606, 647, 663, 720, 747, 811, 830, 884, 899, 905, 975, 992, 1027, 1072, 1105, 1149, 1194, 1218, 1264, 1278, 1391, 1427, 1436, 1482, 1548, 1569, 1667, 3262, 3277, 3291, 3294, 3679
Zero-point energy: 293.5 kJ/mol
Entropy at 298.15 K (vibrations below 60 cm^-1 counted as 60): 405.6 J/(mol K)
Rotational constants (GHz): 3.415, 0.312, 0.286

16
Brc1cc(-c2ccco2)n[nH]1
C 0.607 -2.601 -0.967
N -1.183 -1.323 -0.548
H -1.391 -3.217 -1.280
O 1.037 1.310 0.543
C -0.073 -0.648 -0.248
C 1.093 -1.408 -0.493
C -1.186 1.539 0.539
Br 1.481 -4.141 -1.527
C -0.600 2.750 1.023
N -0.739 -2.513 -0.986
H 1.581 3.167 1.272
H 2.118 -1.126 -0.347
H -2.228 1.310 0.408
C 0.741 2.554 1.004
H -1.108 3.642 1.342
C -0.150 0.704 0.264